One bond to hydrogen stretched or pressed: computed positions (Å) and forces (eV/Å, ±0.009); atoms in the order of the SMILES, hydrogens last

molecule	bond	relaxed length (Å)	length (Å)	force on H, away from its neighbour (eV/Å)	energy above the relaxed shape (eV)
C/N=C(\CCO)B(O)O	O9–H19	0.96	1.26	-5.33	1.09
CC#C/C(CP(C)C)=N/C	C8–H21	1.09	1.01	3.72	0.15

# C/N=C(\CCO)B(O)O

atom	x (Å)	y (Å)	z (Å)	Fx (eV/Å)	Fy (eV/Å)	Fz (eV/Å)
C1	0.04	-2.39	-0.04	0.04	-0.06	0.03
N2	0.59	-1.29	0.74	0.03	0.05	0.02
C3	0.07	-0.12	0.64	0.02	-0.03	0.02
C4	-1.11	0.27	-0.22	0.01	-0.05	0.00
C5	-0.67	1.02	-1.46	0.01	-0.01	-0.02
O6	0.09	0.11	-2.26	-0.01	-0.01	0.01
B7	0.80	0.96	1.54	0.46	-0.48	0.23
O8	0.35	2.25	1.54	-0.09	0.09	-0.04
O9	1.86	0.58	2.28	0.83	-4.72	-0.66
H10	0.03	-2.15	-1.10	0.01	0.01	0.01
H11	0.65	-3.27	0.12	-0.01	0.00	-0.01
H12	-0.98	-2.62	0.27	0.01	0.01	0.00
H13	-1.76	0.93	0.36	0.01	0.00	0.01
H14	-1.70	-0.60	-0.52	-0.01	-0.01	-0.01
H15	-1.54	1.37	-2.00	0.00	0.00	0.02
H16	-0.06	1.88	-1.17	0.01	0.01	0.01
H17	0.47	0.60	-2.99	0.00	0.01	0.00
H18	0.88	2.80	2.13	0.01	-0.01	0.01
H19	2.03	-0.65	2.07	-1.35	5.20	0.39

# CC#C/C(CP(C)C)=N/C

atom	x (Å)	y (Å)	z (Å)	Fx (eV/Å)	Fy (eV/Å)	Fz (eV/Å)
C1	1.60	-3.65	0.18	0.02	0.00	0.00
C2	1.25	-2.28	-0.19	-0.01	0.01	0.00
C3	0.98	-1.14	-0.49	-0.01	-0.01	0.02
C4	0.58	0.19	-0.86	0.01	0.00	0.00
C5	-0.88	0.35	-1.20	0.01	0.00	0.01
P6	-2.03	0.70	0.23	-0.05	0.03	-0.03
C7	-1.13	2.02	1.12	0.00	-0.01	0.00
C8	-1.66	-0.70	1.36	-3.43	0.11	-0.88
N9	1.50	1.09	-0.86	-0.01	0.02	-0.01
C10	1.20	2.45	-1.24	0.05	0.01	0.04
H11	0.96	-4.00	0.98	-0.01	0.00	0.00
H12	1.48	-4.32	-0.67	0.00	0.00	0.00
H13	2.63	-3.70	0.51	0.00	0.00	0.00
H14	-1.24	-0.57	-1.65	0.00	-0.01	0.00
H15	-1.04	1.15	-1.92	0.00	0.00	0.00
H16	-1.17	2.96	0.56	0.00	-0.01	0.01
H17	-0.08	1.77	1.30	0.00	0.01	0.00
H18	-1.63	2.18	2.07	0.01	0.00	0.00
H19	-1.94	-1.64	0.89	-0.07	0.01	-0.02
H20	-2.27	-0.57	2.25	-0.05	0.00	-0.04
H21	-0.69	-0.75	1.62	3.59	-0.14	0.95
H22	1.45	3.11	-0.41	-0.01	-0.02	-0.02
H23	0.17	2.65	-1.54	-0.03	0.00	-0.01
H24	1.86	2.72	-2.07	-0.01	0.00	0.00